# Tautomeric equilibria, computed (isolated molecules, 298.15 K, ±1.9 kJ/mol)

{"tautomer_a": "O=C(OCF)C(=O)C(O)O", "tautomer_b": "O=C(O)C(O)C(=O)OCF", "delta_h_a_to_b_kj_per_mol": -82, "delta_g_a_to_b_kj_per_mol": -78}
{"tautomer_a": "O=C(O)C(O)=C(O)OCF", "tautomer_b": "O=C(O)C(O)C(=O)OCF", "delta_h_a_to_b_kj_per_mol": -50, "delta_g_a_to_b_kj_per_mol": -50}
{"tautomer_a": "O=C(O)C(=O)C(O)OCF", "tautomer_b": "O=C(O)C(O)C(=O)OCF", "delta_h_a_to_b_kj_per_mol": -67, "delta_g_a_to_b_kj_per_mol": -65}